## Reaction thermochemistry (calculated, gas phase, 298.15 K, ±3 kJ/mol)

reaction                                          type                                              heat of reaction (kJ/mol)  Gibbs energy of reaction (kJ/mol)
FN1CCC(C2CC2)C1 + [H][H] -> CC(C)C1CCN(F)C1       opening of the three-membered ring with hydrogen  -157                       -123
FN1CCC(C2CC2)C1 + ClCl -> FN1CCC(C2CC2)C1Cl + Cl  chlorination of a saturated carbon                -126                       -124